**Conformers of CC(=O)OCC(=O)c1cccc([N+](=O)[O-])c1 (computed, isolated molecules, atoms numbered as in the SMILES, hydrogens last, ±0.1 kcal/mol)**

{"conformer": "1", "shape": "C1-C2-O4-C5 -173°; C2-O4-C5-C6 74°; O4-C5-C6-O7 2°; C5-C6-C8-C9 176°; C11-C12-N13-O14 -1°", "relative_energy_kcal_per_mol": 0.00}
{"conformer": "2", "shape": "C1-C2-O4-C5 172°; C2-O4-C5-C6 -74°; O4-C5-C6-O7 0°; C5-C6-C8-C9 0°; C11-C12-N13-O14 -179°", "relative_energy_kcal_per_mol": 0.70}
{"conformer": "3", "shape": "C1-C2-O4-C5 -180°; C2-O4-C5-C6 60°; O4-C5-C6-O7 -154°; C5-C6-C8-C9 -160°; C11-C12-N13-O14 -3°", "relative_energy_kcal_per_mol": 0.74}
{"conformer": "4", "shape": "C1-C2-O4-C5 180°; C2-O4-C5-C6 -61°; O4-C5-C6-O7 153°; C5-C6-C8-C9 -26°; C11-C12-N13-O14 0°", "relative_energy_kcal_per_mol": 1.73}
{"conformer": "5", "shape": "C1-C2-O4-C5 179°; C2-O4-C5-C6 -170°; O4-C5-C6-O7 -129°; C5-C6-C8-C9 -171°; C11-C12-N13-O14 177°", "relative_energy_kcal_per_mol": 1.80}